# Computed bond dissociation enthalpy by substituent (gas phase, 298.15 K, ±2 kJ/mol)

substituent	molecule	product	bond dissociation enthalpy (kJ/mol)
mercapto	N#CNC(=O)NS	N#C[NH] + O=[C]NS	345
difluoromethyl	N#CNC(=O)NC(F)F	N#C[NH] + O=[C]NC(F)F	354
acetamido	CC(=O)NNC(=O)NC#N	CC(=O)NN[C]=O + N#C[NH]	354
H	N#CNC(N)=O	N#C[NH] + N[C]=O	355
fluoromethyl	N#CNC(=O)NCF	N#C[NH] + O=[C]NCF	356
dihydroxyboryl	N#CNC(=O)NB(O)O	N#C[NH] + O=[C]NB(O)O	362